# Conformers, calculated (isolated molecules, atoms numbered as in the SMILES, hydrogens last, machine-learned potential, ±0.1 kcal/mol)

## CCOC(=O)NCS

{"conformer": "1", "shape": "C1-C2-O3-C4 82°; C2-O3-C4-O5 3°; O3-C4-N6-C7 -168°; C4-N6-C7-S8 73°; N6-C7-S8-H17 -70°", "energy_above_the_lowest_kcal_per_mol": 0.00}
{"conformer": "2", "shape": "C1-C2-O3-C4 -83°; C2-O3-C4-O5 -2°; O3-C4-N6-C7 -168°; C4-N6-C7-S8 73°; N6-C7-S8-H17 -71°", "energy_above_the_lowest_kcal_per_mol": 0.02}
{"conformer": "3", "shape": "C1-C2-O3-C4 179°; C2-O3-C4-O5 0°; O3-C4-N6-C7 167°; C4-N6-C7-S8 -73°; N6-C7-S8-H17 70°", "energy_above_the_lowest_kcal_per_mol": 0.06}
{"conformer": "4", "shape": "C1-C2-O3-C4 83°; C2-O3-C4-O5 0°; O3-C4-N6-C7 15°; C4-N6-C7-S8 74°; N6-C7-S8-H17 -71°", "energy_above_the_lowest_kcal_per_mol": 1.82}
{"conformer": "5", "shape": "C1-C2-O3-C4 178°; C2-O3-C4-O5 2°; O3-C4-N6-C7 -15°; C4-N6-C7-S8 -74°; N6-C7-S8-H17 71°", "energy_above_the_lowest_kcal_per_mol": 1.89}

## CSC[C@@H](O)CC=O

{"conformer": "1", "shape": "C1-S2-C3-C4 -74°; S2-C3-C4-O5 172°; C3-C4-O5-H15 -174°; C3-C4-C6-C7 -180°; C4-C6-C7-O8 4°; hydrogen bond O5-H···O8 2.14 Å", "energy_above_the_lowest_kcal_per_mol": 0.00}
{"conformer": "2", "shape": "C1-S2-C3-C4 -81°; S2-C3-C4-O5 68°; C3-C4-O5-H15 -174°; C3-C4-C6-C7 -179°; C4-C6-C7-O8 5°; hydrogen bond O5-H···O8 2.11 Å", "energy_above_the_lowest_kcal_per_mol": 0.78}
{"conformer": "3", "shape": "C1-S2-C3-C4 -71°; S2-C3-C4-O5 173°; C3-C4-O5-H15 67°; C3-C4-C6-C7 -68°; C4-C6-C7-O8 -7°; hydrogen bond O5-H···O8 2.10 Å", "energy_above_the_lowest_kcal_per_mol": 0.86}
{"conformer": "4", "shape": "C1-S2-C3-C4 -177°; S2-C3-C4-O5 175°; C3-C4-O5-H15 -173°; C3-C4-C6-C7 -179°; C4-C6-C7-O8 5°; hydrogen bond O5-H···O8 2.13 Å", "energy_above_the_lowest_kcal_per_mol": 0.94}
{"conformer": "5", "shape": "C1-S2-C3-C4 -176°; S2-C3-C4-O5 177°; C3-C4-O5-H15 67°; C3-C4-C6-C7 -63°; C4-C6-C7-O8 -14°; hydrogen bond O5-H···O8 2.12 Å", "energy_above_the_lowest_kcal_per_mol": 1.53}

## O=C(O)C[C@@H]1C(=O)N[C@@H]1Cc1ccccc1

{"conformer": "1", "shape": "O1-C2-O3-H17 0°; O1-C2-C4-C5 0°; C2-C4-C5-C6 174°; N8-C9-C10-C11 66°; C9-C10-C11-C12 79°", "energy_above_the_lowest_kcal_per_mol": 0.00}
{"conformer": "2", "shape": "O1-C2-O3-H17 -2°; O1-C2-C4-C5 9°; C2-C4-C5-C6 -170°; N8-C9-C10-C11 -173°; C9-C10-C11-C12 -57°", "energy_above_the_lowest_kcal_per_mol": 1.10}
{"conformer": "3", "shape": "O1-C2-O3-H17 -2°; O1-C2-C4-C5 -147°; C2-C4-C5-C6 169°; N8-C9-C10-C11 67°; C9-C10-C11-C12 82°", "energy_above_the_lowest_kcal_per_mol": 1.59}
{"conformer": "4", "shape": "O1-C2-O3-H17 -179°; O1-C2-C4-C5 -135°; C2-C4-C5-C6 -78°; N8-C9-C10-C11 179°; C9-C10-C11-C12 115°; hydrogen bond O3-H···O7 1.78 Å", "energy_above_the_lowest_kcal_per_mol": 2.00}
{"conformer": "5", "shape": "O1-C2-O3-H17 2°; O1-C2-C4-C5 -166°; C2-C4-C5-C6 -175°; N8-C9-C10-C11 -179°; C9-C10-C11-C12 118°", "energy_above_the_lowest_kcal_per_mol": 2.11}

## O=C(O)C[C@@H]1C(=O)N[C@H]1Cc1ccccc1

{"conformer": "1", "shape": "O1-C2-O3-H17 0°; O1-C2-C4-C5 -5°; C2-C4-C5-C6 168°; N8-C9-C10-C11 -67°; C9-C10-C11-C12 93°", "energy_above_the_lowest_kcal_per_mol": 0.00}
{"conformer": "2", "shape": "O1-C2-O3-H17 6°; O1-C2-C4-C5 -111°; C2-C4-C5-C6 164°; N8-C9-C10-C11 166°; C9-C10-C11-C12 66°", "energy_above_the_lowest_kcal_per_mol": 0.65}
{"conformer": "3", "shape": "O1-C2-O3-H17 0°; O1-C2-C4-C5 -1°; C2-C4-C5-C6 172°; N8-C9-C10-C11 59°; C9-C10-C11-C12 -83°", "energy_above_the_lowest_kcal_per_mol": 0.76}
{"conformer": "4", "shape": "O1-C2-O3-H17 -1°; O1-C2-C4-C5 7°; C2-C4-C5-C6 48°; N8-C9-C10-C11 170°; C9-C10-C11-C12 78°", "energy_above_the_lowest_kcal_per_mol": 1.17}